Calculated vibrations (gas phase, harmonic):

C/C(=C/CN)c1ccccc1, C10H13N:

Harmonic vibrations (cm^-1): 33, 76, 97, 150, 185, 200, 229, 279, 319, 407, 411, 437, 536, 569, 588, 629, 712, 738, 774, 835, 862, 869, 917, 935, 990, 1006, 1010, 1017, 1046, 1064, 1073, 1095, 1109, 1111, 1173, 1186, 1200, 1266, 1311, 1351, 1361, 1393, 1404, 1416, 1476, 1486, 1496, 1498, 1532, 1623, 1650, 1663, 1704, 3031, 3044, 3093, 3106, 3121, 3126, 3176, 3180, 3189, 3197, 3208, 3491, 3576
Zero-point energy: 545 kJ/mol
Entropy at 298.15 K (vibrations below 60 cm^-1 counted as 60): 428.7 J/(mol K)
Rotational constants (GHz): 1.682, 0.728, 0.607

Nc1ccc(SCCO)cc1, C8H11NOS:

Harmonic vibrations (cm^-1): 29, 44, 82, 161, 170, 263, 290, 301, 353, 396, 400, 418, 440, 493, 523, 597, 647, 650, 677, 728, 829, 834, 841, 850, 949, 957, 975, 1030, 1048, 1086, 1104, 1126, 1142, 1196, 1200, 1217, 1306, 1307, 1312, 1348, 1379, 1432, 1453, 1458, 1519, 1537, 1621, 1647, 1670, 3017, 3054, 3092, 3117, 3174, 3175, 3194, 3196, 3573, 3677, 3761
Zero-point energy: 473 kJ/mol
Entropy at 298.15 K (vibrations below 60 cm^-1 counted as 60): 435.5 J/(mol K)
Rotational constants (GHz): 2.010, 0.521, 0.472

C=C[C@H](CO)OC/C=C/c1ccc(Cl)cc1, C13H15ClO2:

Harmonic vibrations (cm^-1): 16, 21, 44, 52, 70, 97, 117, 146, 166, 207, 214, 233, 285, 310, 347, 360, 409, 414, 434, 449, 483, 507, 543, 593, 643, 687, 710, 724, 792, 836, 845, 859, 902, 951, 955, 962, 980, 983, 998, 1021, 1033, 1042, 1078, 1103, 1117, 1121, 1124, 1166, 1181, 1198, 1226, 1243, 1272, 1291, 1296, 1317, 1322, 1327, 1346, 1357, 1387, 1433, 1436, 1439, 1466, 1506, 1513, 1532, 1614, 1644, 1693, 1715, 2975, 3002, 3009, 3016, 3116, 3142, 3157, 3159, 3175, 3181, 3191, 3212, 3213, 3238, 3811
Zero-point energy: 661 kJ/mol
Entropy at 298.15 K (vibrations below 60 cm^-1 counted as 60): 547.7 J/(mol K)
Rotational constants (GHz): 1.337, 0.134, 0.128

C=C[C@H](CO)OC/C=C\c1ccc(Cl)cc1, C13H15ClO2:

Harmonic vibrations (cm^-1): 15, 27, 46, 60, 81, 105, 119, 144, 193, 219, 230, 291, 303, 319, 351, 365, 420, 424, 432, 458, 490, 526, 576, 589, 640, 685, 702, 728, 766, 820, 848, 865, 880, 952, 956, 970, 990, 998, 999, 1020, 1036, 1055, 1086, 1092, 1109, 1120, 1127, 1134, 1177, 1202, 1215, 1244, 1250, 1284, 1297, 1312, 1317, 1337, 1352, 1384, 1411, 1430, 1439, 1457, 1466, 1506, 1529, 1532, 1609, 1643, 1693, 1694, 3000, 3006, 3014, 3059, 3114, 3141, 3148, 3150, 3176, 3181, 3194, 3210, 3213, 3238, 3810
Zero-point energy: 663 kJ/mol
Entropy at 298.15 K (vibrations below 60 cm^-1 counted as 60): 539.3 J/(mol K)
Rotational constants (GHz): 0.764, 0.220, 0.187